Computed bond dissociation enthalpy by substituent (isolated molecules, 298.15 K, ±2 kJ/mol)

substituent	molecule	product	bond dissociation enthalpy (kJ/mol)
dimethylamino	CN(C)C(OC(F)(F)F)c1ccccc1	CN(C)C(OC(F)(F)F)c1c[c]ccc1 + [H]	472
carbamoyl	NC(=O)C(OC(F)(F)F)c1ccccc1	NC(=O)C(OC(F)(F)F)c1c[c]ccc1 + [H]	472
acetyl	CC(=O)C(OC(F)(F)F)c1ccccc1	CC(=O)C(OC(F)(F)F)c1c[c]ccc1 + [H]	472
formyl	O=CC(OC(F)(F)F)c1ccccc1	O=CC(OC(F)(F)F)c1c[c]ccc1 + [H]	473
H	FC(F)(F)OCc1ccccc1	FC(F)(F)OCc1c[c]ccc1 + [H]	473
cyano	N#CC(OC(F)(F)F)c1ccccc1	N#CC(OC(F)(F)F)c1c[c]ccc1 + [H]	474

substituent	molecule	product	bond dissociation enthalpy (kJ/mol)
ethyl	CCCCCCON=O	[CH2]CCCC + [CH2]ON=O	368
H	CCCCON=O	[CH2]CC + [CH2]ON=O	368
cyano	N#CCCCCON=O	[CH2]CCC#N + [CH2]ON=O	369
phenyl	O=NOCCCCc1ccccc1	[CH2]ON=O + [CH2]CCc1ccccc1	369
bromo	O=NOCCCCBr	[CH2]ON=O + [CH2]CCBr	369
methoxycarbonyl	COC(=O)CCCCON=O	[CH2]CCC(=O)OC + [CH2]ON=O	369
formyl	O=CCCCCON=O	[CH2]CCC=O + [CH2]ON=O	369
acetamido	CC(=O)NCCCCON=O	[CH2]CCNC(C)=O + [CH2]ON=O	374